# Reaction enthalpies from bond strengths (computed, isolated molecules, 298.15 K, bond dissociation enthalpies in kJ/mol, from a machine-learned potential, ±2 kJ/mol)

CC(=O)NCC(=O)CO + hydrogen chloride (Cl) → O=C(CO)CNC(=O)CCl + hydrogen ([H][H]); broken C-H in CC(=O)NCC(=O)CO 417.9, Cl-H in hydrogen chloride (Cl) 431.1; formed C-Cl in O=C(CO)CNC(=O)CCl 338.9, H-H in hydrogen ([H][H]) 435.4; ΔH 849.0 - 774.3 = 74.7 kJ/mol

Fc1nn[nH]n1 + hydrogen ([H][H]) → hydrogen fluoride (F) + c1nn[nH]n1; broken F-C in Fc1nn[nH]n1 551.6, H-H in hydrogen ([H][H]) 435.4; formed F-H in hydrogen fluoride (F) 570.3, C-H in c1nn[nH]n1 510.0; ΔH 987.0 - 1080.3 = -93.3 kJ/mol

COC1CC(NC(C)=O)C(=O)O1 + hydrogen peroxide (OO) → CC(=O)NC1CC(O)OC1=O + methyl hydroperoxide (COO); broken C-O in COC1CC(NC(C)=O)C(=O)O1 387.1, O-O in hydrogen peroxide (OO) 209.5; formed C-O in CC(=O)NC1CC(O)OC1=O 426.5, O-O in methyl hydroperoxide (COO) 184.3; ΔH 596.6 - 610.8 = -14.2 kJ/mol

CSN1CC(N(C)C)CC1=O + methane (C) → dimethyl sulfide (CSC) + CN(C)C1CNC(=O)C1; broken S-N in CSN1CC(N(C)C)CC1=O 303.1, C-H in methane (C) 438.0; formed S-C in dimethyl sulfide (CSC) 304.5, N-H in CN(C)C1CNC(=O)C1 452.0; ΔH 741.1 - 756.5 = -15.4 kJ/mol